# Conformers of CS(=O)(=O)[C@H](O)/C=C\C(=O)CC#N (calculated, isolated molecules, atoms numbered as in the SMILES, hydrogens last, ±0.4 kJ/mol)

conformer: shape | relative energy (kJ/mol)
1: C1-S2-C5-O6 -48°; S2-C5-O6-H18 -84°; S2-C5-C7-C8 73°; C7-C8-C9-O10 42°; C8-C9-C11-C12 -43°; hydrogen bond O6-H···O10 1.76 Å | 0.00
2: C1-S2-C5-O6 71°; S2-C5-O6-H18 52°; S2-C5-C7-C8 -71°; C7-C8-C9-O10 -57°; C8-C9-C11-C12 -23° | 4.84
3: C1-S2-C5-O6 -70°; S2-C5-O6-H18 -50°; S2-C5-C7-C8 -76°; C7-C8-C9-O10 -38°; C8-C9-C11-C12 46° | 5.31
4: C1-S2-C5-O6 64°; S2-C5-O6-H18 59°; S2-C5-C7-C8 -77°; C7-C8-C9-O10 -45°; C8-C9-C11-C12 34° | 5.90
5: C1-S2-C5-O6 -89°; S2-C5-O6-H18 -32°; S2-C5-C7-C8 -77°; C7-C8-C9-O10 -10°; C8-C9-C11-C12 177°; hydrogen bond O6-H···O3 2.06 Å | 11.02